# Enthalpies of isomers (calculated, isolated molecules, 298.15 K)

## C6H8N2O3S (±0.01 eV)

isomer: relative enthalpy (eV)
CC(=O)N[C@@H]1C(=O)NC(=O)[C@H]1S: 0.002
CC(=O)N[C@@H]1C(=O)NC(=O)[C@@H]1S: 0.000

## C15H17N5O2Si (±0.04 eV)

C[Si](C)(C/C=N\O)c1cc(/C=N/O)cc2c(C#N)ncc(N)c12: 0.103
C[Si](C)(C)c1cc(Oc2cnn[nH]2)c2c(/C=N/O)cccc2n1: 0.000